## Computed geometry and vibrations (isolated molecules, Å, at the energy minimum)

### Cc1cnc(C)c2ccc(P(C)C)cc12, C13H16NP

Vibrational wavenumbers, cm⁻¹: 31, 62, 120, 127, 143, 165, 174, 191, 193, 203, 215, 270, 280, 301, 324, 356, 404, 421, 480, 513, 517, 523, 599, 607, 666, 689, 716, 724, 754, 795, 823, 836, 874, 884, 915, 917, 930, 965, 968, 986, 1023, 1058, 1065, 1070, 1094, 1132, 1185, 1197, 1279, 1312, 1316, 1330, 1344, 1374, 1398, 1406, 1421, 1432, 1465, 1468, 1476, 1479, 1480, 1489, 1492, 1496, 1510, 1527, 1613, 1626, 1657, 3029, 3031, 3035, 3039, 3098, 3102, 3116, 3116, 3127, 3129, 3130, 3157, 3166, 3174, 3183, 3200
Zero-point energy: 674 kJ/mol
Entropy at 298.15 K (vibrations below 60 cm^-1 counted as 60): 510.3 J/(mol K)
Rotational constants (GHz): 1.013, 0.324, 0.263

31
Cc1cnc(C)c2ccc(P(C)C)cc12 C13H16NP
C 1.121 -0.916 0.642
C -1.622 1.434 -1.554
H -0.128 -2.464 4.412
C 1.508 0.014 3.733
H 1.463 -0.247 -4.695
H -0.995 -2.680 2.891
P -0.182 -0.407 3.143
H 2.283 -0.591 3.261
H -2.071 2.092 -3.526
N -0.391 0.890 -3.568
H 1.831 -1.522 1.189
C -0.113 -2.233 3.347
H -2.426 2.872 -0.171
C 1.260 -0.782 -0.715
H -3.444 1.458 -0.411
H 1.708 1.066 3.535
C 0.459 0.163 -2.879
H 0.780 -2.674 2.904
H 1.549 -0.142 4.811
H 2.543 -0.174 -3.292
H -3.344 2.692 -1.667
C -0.713 0.650 -0.789
C 0.347 0.002 -1.463
C 0.063 -0.272 1.332
C -0.830 0.494 0.615
C 1.565 -0.502 -3.645
C -1.405 1.507 -2.904
C -2.772 2.153 -0.915
H 2.073 -1.280 -1.224
H 1.523 -1.587 -3.537
H -1.639 0.986 1.139

### Cc1cnc(C[C@]2(OC(F)(F)F)CNC[C@@H]3CCCC[C@@H]32)nc1, C16H22F3N3O

Vibrational wavenumbers, cm⁻¹: 20, 28, 39, 50, 58, 84, 93, 115, 155, 172, 183, 187, 229, 248, 263, 304, 323, 329, 334, 364, 372, 408, 413, 428, 443, 451, 476, 488, 516, 546, 554, 608, 609, 621, 644, 662, 700, 736, 771, 800, 814, 831, 849, 864, 874, 878, 921, 926, 933, 962, 963, 978, 994, 1001, 1012, 1032, 1042, 1062, 1065, 1073, 1078, 1086, 1116, 1123, 1155, 1170, 1182, 1187, 1193, 1210, 1222, 1231, 1246, 1257, 1265, 1279, 1290, 1296, 1307, 1312, 1313, 1327, 1347, 1354, 1365, 1372, 1382, 1388, 1392, 1403, 1415, 1418, 1423, 1439, 1476, 1486, 1490, 1495, 1495, 1496, 1499, 1502, 1506, 1512, 1521, 1600, 1642, 2946, 2959, 3016, 3017, 3027, 3029, 3040, 3044, 3060, 3063, 3073, 3074, 3080, 3094, 3098, 3112, 3117, 3129, 3150, 3153, 3155, 3549
Zero-point energy: 988 kJ/mol
Entropy at 298.15 K (vibrations below 60 cm^-1 counted as 60): 615.0 J/(mol K)
Rotational constants (GHz): 0.335, 0.231, 0.160

45
Cc1cnc(C[C@]2(OC(F)(F)F)CNC[C@@H]3CCCC[C@@H]32)nc1 C16H22F3N3O
N 1.030 -2.210 0.149
H -1.408 -0.046 -2.382
H 1.189 2.195 -4.005
H 1.594 -2.639 3.876
H -1.480 -1.837 -0.324
C -0.392 -0.152 -1.994
H 4.425 -3.723 1.604
F -1.997 2.021 2.825
C 2.212 -2.649 0.588
C -1.820 2.501 -1.179
C 2.511 -2.814 1.933
F -2.097 -0.102 3.069
H -3.261 0.392 0.992
C -1.190 0.148 0.436
O -0.603 0.759 1.626
C 0.586 2.619 -1.978
C -1.264 0.906 2.778
H -0.535 2.045 -3.732
H -2.960 0.070 -0.715
C -0.230 0.614 -0.676
C -2.608 0.643 0.157
H 2.949 -2.884 -0.172
H -0.112 2.626 0.047
H 0.434 3.688 -2.142
C 1.469 -2.516 2.805
H 1.614 0.152 -2.684
F -0.366 0.988 3.754
H -1.903 3.584 -1.276
N -2.639 2.078 -0.052
H -1.957 -1.638 1.364
H 3.755 -4.009 3.210
H -2.153 2.058 -2.129
H 0.471 -0.203 -3.968
C 3.854 -3.273 2.414
H -3.594 2.386 -0.162
C -1.205 -1.379 0.623
H 4.432 -2.437 2.806
C -0.371 2.131 -0.891
H -0.210 -1.211 -1.825
C 0.599 0.355 -3.039
C 0.444 1.849 -3.286
C 0.116 -1.927 1.081
H 1.611 2.500 -1.613
N 0.280 -2.079 2.399
H 0.783 0.417 -0.313

### Cc1cnc(C[C@H]2C[C@H]3CCO[C@H]3N2)nc1, C12H17N3O

Vibrational wavenumbers, cm⁻¹: 18, 28, 35, 46, 95, 104, 139, 223, 252, 294, 324, 383, 403, 409, 435, 486, 505, 546, 559, 605, 634, 659, 722, 770, 817, 834, 867, 872, 885, 898, 926, 936, 940, 973, 995, 996, 1010, 1021, 1060, 1064, 1073, 1078, 1099, 1112, 1131, 1145, 1177, 1206, 1222, 1237, 1251, 1259, 1269, 1286, 1303, 1313, 1317, 1327, 1340, 1358, 1365, 1390, 1392, 1415, 1417, 1423, 1458, 1474, 1491, 1493, 1493, 1496, 1502, 1522, 1599, 1642, 2958, 3023, 3043, 3046, 3046, 3059, 3062, 3091, 3112, 3112, 3117, 3126, 3129, 3130, 3153, 3155, 3558
Zero-point energy: 746 kJ/mol
Entropy at 298.15 K (vibrations below 60 cm^-1 counted as 60): 500.3 J/(mol K)
Rotational constants (GHz): 1.609, 0.230, 0.219

33
Cc1cnc(C[C@H]2C[C@H]3CCO[C@H]3N2)nc1 C12H17N3O
H -4.312 3.848 0.616
H -5.511 2.706 0.021
H 3.826 -0.048 -0.859
C -0.459 -0.468 -1.513
O 3.823 -2.010 -0.431
H 3.852 -1.513 2.228
H 2.171 -2.043 2.404
H 0.481 0.307 1.245
C 2.929 -1.726 1.689
C -2.611 2.393 -0.896
N -2.360 -0.164 -0.031
H -0.397 -0.304 -2.589
C -1.567 0.377 -0.962
H -2.670 3.413 -1.262
C 0.976 -0.427 0.612
C 2.485 -0.514 0.863
H 2.185 -0.679 -2.375
H 0.504 -1.397 0.787
H 1.037 0.979 -1.021
C -3.507 1.939 0.066
C 3.201 -2.761 0.605
H 3.886 -3.551 0.900
N -1.648 1.634 -1.414
H 2.270 -3.205 0.242
C -3.315 0.622 0.466
C -4.603 2.799 0.617
C 0.874 -0.098 -0.872
C 3.102 -0.798 -0.532
H -0.666 -1.518 -1.321
H -4.846 2.514 1.639
H 2.867 0.419 1.272
N 1.958 -0.906 -1.417
H -3.954 0.180 1.223